# Reaction energies, computed (isolated molecules, 298.15 K, ±0.03 eV)

reaction: type | ΔH (eV) | ΔG (eV) | log10 K
Nc1c[nH]c2cc(C3CC3)ccc12 + ClCl = Nc1c[nH]c2c(Cl)c(C3CC3)ccc12 + Cl: chlorination of the aromatic ring | -1.316 | -1.294 | 21.9
c1nsc2c1CCC2 + O[N+](=O)[O-] = O=[N+]([O-])c1nsc2c1CCC2 + O: nitration of the aromatic ring with nitric acid | -1.183 | -1.129 | 19.1